## Conformers, computed (gas phase, atoms numbered as in the SMILES, hydrogens last, ±0.1 kcal/mol)

### O=C(N[C@@H]1CCOc2conc21)[C@H]1CC[C@H]([N+](=O)[O-])CNC1

conformer: shape | ΔE (kcal/mol)
1: O1-C2-N3-C4 7°; C2-N3-C4-C5 -77°; O1-C2-C13-C14 -74°; C15-C16-N17-O18 -112° | 0.00
2: O1-C2-N3-C4 8°; C2-N3-C4-C5 -79°; O1-C2-C13-C14 -78°; C15-C16-N17-O18 67° | 0.04
3: O1-C2-N3-C4 7°; C2-N3-C4-C5 -74°; O1-C2-C13-C14 -51°; C15-C16-N17-O18 -111° | 1.04
4: O1-C2-N3-C4 11°; C2-N3-C4-C5 -78°; O1-C2-C13-C14 -105°; C15-C16-N17-O18 -33° | 1.18
5: O1-C2-N3-C4 8°; C2-N3-C4-C5 -75°; O1-C2-C13-C14 -57°; C15-C16-N17-O18 -35° | 2.61

### C[Si](C)(C)CC(=O)CCN

1: C1-Si2-C5-C6 174°; Si2-C5-C6-O7 82°; C5-C6-C8-C9 165°; C6-C8-C9-N10 -62°; C8-C9-N10-H26 -168° | 0.00
2: C1-Si2-C5-C6 172°; Si2-C5-C6-O7 76°; C5-C6-C8-C9 174°; C6-C8-C9-N10 68°; C8-C9-N10-H26 172° | 0.74
3: C1-Si2-C5-C6 174°; Si2-C5-C6-O7 79°; C5-C6-C8-C9 170°; C6-C8-C9-N10 -64°; C8-C9-N10-H26 61° | 1.37
4: C1-Si2-C5-C6 52°; Si2-C5-C6-O7 77°; C5-C6-C8-C9 173°; C6-C8-C9-N10 67°; C8-C9-N10-H26 59° | 1.55
5: C1-Si2-C5-C6 -67°; Si2-C5-C6-O7 78°; C5-C6-C8-C9 172°; C6-C8-C9-N10 -176°; C8-C9-N10-H26 -67° | 2.43

### N#CCC1=C[C@@H]2CC[C@H]1C2

conformer: shape; ΔE (kcal/mol)
1: C2-C3-C4-C5 -5°; 0.00
2: C2-C3-C4-C5 116°; 0.31
3: C2-C3-C4-C5 -130°; 0.45

### N[C@@H]1C[C@H](c2ccccc2)CO1

conformer: shape | ΔE (kcal/mol)
1: H13-N1-C2-C3 61°; C3-C4-C5-C6 124° | 0.00
2: H13-N1-C2-C3 178°; C3-C4-C5-C6 -53° | 0.04
3: H13-N1-C2-C3 -63°; C3-C4-C5-C6 -56° | 1.04
4: H13-N1-C2-C3 -81°; C3-C4-C5-C6 -3° | 4.74

### CSCCO[C@@](C=O)(c1cocn1)[C@@H](C=O)c1ccccc1

1: C1-S2-C3-C4 -75°; S2-C3-C4-O5 -68°; C3-C4-O5-C6 155°; C4-O5-C6-C7 -69°; O5-C6-C7-O8 154° | 0.00
2: C1-S2-C3-C4 71°; S2-C3-C4-O5 -77°; C3-C4-O5-C6 179°; C4-O5-C6-C7 58°; O5-C6-C7-O8 -120° | 0.04
3: C1-S2-C3-C4 76°; S2-C3-C4-O5 -180°; C3-C4-O5-C6 173°; C4-O5-C6-C7 -73°; O5-C6-C7-O8 99° | 0.89
4: C1-S2-C3-C4 -78°; S2-C3-C4-O5 175°; C3-C4-O5-C6 142°; C4-O5-C6-C7 -73°; O5-C6-C7-O8 20° | 1.49
5: C1-S2-C3-C4 48°; S2-C3-C4-O5 50°; C3-C4-O5-C6 145°; C4-O5-C6-C7 -70°; O5-C6-C7-O8 6° | 2.06

### CSCCO[C@@](C=O)(c1cocn1)[C@H](C=O)c1ccccc1

1: C1-S2-C3-C4 -72°; S2-C3-C4-O5 -69°; C3-C4-O5-C6 142°; C4-O5-C6-C7 -72°; O5-C6-C7-O8 124° | 0.00
2: C1-S2-C3-C4 -95°; S2-C3-C4-O5 61°; C3-C4-O5-C6 168°; C4-O5-C6-C7 -75°; O5-C6-C7-O8 -2° | 0.39
3: C1-S2-C3-C4 73°; S2-C3-C4-O5 -177°; C3-C4-O5-C6 -167°; C4-O5-C6-C7 53°; O5-C6-C7-O8 -155° | 0.88
4: C1-S2-C3-C4 -178°; S2-C3-C4-O5 179°; C3-C4-O5-C6 -159°; C4-O5-C6-C7 -167°; O5-C6-C7-O8 -141° | 1.13
5: C1-S2-C3-C4 -76°; S2-C3-C4-O5 177°; C3-C4-O5-C6 -168°; C4-O5-C6-C7 -165°; O5-C6-C7-O8 105° | 1.93